Conformers of NC(=O)c1cnsc1Cl, calculated (isolated molecules, atoms numbered as in the SMILES, hydrogens last, ±0.1 kcal/mol)

conformer,shape,energy above the lowest (kcal/mol)
1,H10-N1-C2-O3 178°; N1-C2-C4-C5 -180°,0.00
2,H10-N1-C2-O3 160°; N1-C2-C4-C5 -25°,2.30